Electron affinities of radicals (computed, isolated molecules, 298.15 K, ±3 kJ/mol)

| radical | anion | electron affinity (kJ/mol) |
| --- | --- | --- |
| [NH]C(=O)c1cccc(C(=O)CC(=O)O)c1 | [NH-]C(=O)c1cccc(C(=O)CC(=O)O)c1 | 334.1 |
| NC(=O)c1cccc(C(=O)[CH]C(=O)O)c1 | NC(=O)c1cccc(C(=O)[CH-]C(=O)O)c1 | 350.2 |
| NC(=O)c1cccc(C(=O)CC([O])=O)c1 | NC(=O)c1cccc(C(=O)CC(=O)[O-])c1 | 420.2 |
| [CH2]C(=O)OCOC(=O)c1cccc(F)c1 | [CH2-]C(=O)OCOC(=O)c1cccc(F)c1 | 222.8 |